## Calculated bond dissociation enthalpy by substituent (isolated molecules, 298.15 K, ±0.03 eV)

{"substituent": "cyclopropyl", "molecule": "CN(C)CNS(=O)(=O)CC1CC1", "product": "[CH2]N(C)C + [NH]S(=O)(=O)CC1CC1", "bond_dissociation_enthalpy_ev": 3.557}
{"substituent": "ethyl", "molecule": "CCCS(=O)(=O)NCN(C)C", "product": "CCCS([NH])(=O)=O + [CH2]N(C)C", "bond_dissociation_enthalpy_ev": 3.570}
{"substituent": "isopropyl", "molecule": "CC(C)CS(=O)(=O)NCN(C)C", "product": "CC(C)CS([NH])(=O)=O + [CH2]N(C)C", "bond_dissociation_enthalpy_ev": 3.588}
{"substituent": "H", "molecule": "CN(C)CNS(C)(=O)=O", "product": "[CH2]N(C)C + CS([NH])(=O)=O", "bond_dissociation_enthalpy_ev": 3.597}
{"substituent": "aminomethyl", "molecule": "CN(C)CNS(=O)(=O)CCN", "product": "[CH2]N(C)C + [NH]S(=O)(=O)CCN", "bond_dissociation_enthalpy_ev": 3.602}
{"substituent": "methyl", "molecule": "CCS(=O)(=O)NCN(C)C", "product": "CCS([NH])(=O)=O + [CH2]N(C)C", "bond_dissociation_enthalpy_ev": 3.621}
{"substituent": "tert-butyl", "molecule": "CN(C)CNS(=O)(=O)CC(C)(C)C", "product": "[CH2]N(C)C + CC(C)(C)CS([NH])(=O)=O", "bond_dissociation_enthalpy_ev": 3.629}
{"substituent": "benzyl", "molecule": "CN(C)CNS(=O)(=O)CCc1ccccc1", "product": "[CH2]N(C)C + [NH]S(=O)(=O)CCc1ccccc1", "bond_dissociation_enthalpy_ev": 3.632}
{"substituent": "phenyl", "molecule": "CN(C)CNS(=O)(=O)Cc1ccccc1", "product": "[CH2]N(C)C + [NH]S(=O)(=O)Cc1ccccc1", "bond_dissociation_enthalpy_ev": 3.633}
{"substituent": "vinyl", "molecule": "C=CCS(=O)(=O)NCN(C)C", "product": "C=CCS([NH])(=O)=O + [CH2]N(C)C", "bond_dissociation_enthalpy_ev": 3.640}
{"substituent": "formyl", "molecule": "CN(C)CNS(=O)(=O)CC=O", "product": "[CH2]N(C)C + [NH]S(=O)(=O)CC=O", "bond_dissociation_enthalpy_ev": 3.650}
{"substituent": "methoxy", "molecule": "COCS(=O)(=O)NCN(C)C", "product": "COCS([NH])(=O)=O + [CH2]N(C)C", "bond_dissociation_enthalpy_ev": 3.657}
{"substituent": "amino", "molecule": "CN(C)CNS(=O)(=O)CN", "product": "[CH2]N(C)C + [NH]S(=O)(=O)CN", "bond_dissociation_enthalpy_ev": 3.668}
{"substituent": "ethynyl", "molecule": "C#CCS(=O)(=O)NCN(C)C", "product": "C#CCS([NH])(=O)=O + [CH2]N(C)C", "bond_dissociation_enthalpy_ev": 3.684}
{"substituent": "bromo", "molecule": "CN(C)CNS(=O)(=O)CBr", "product": "[CH2]N(C)C + [NH]S(=O)(=O)CBr", "bond_dissociation_enthalpy_ev": 3.713}
{"substituent": "dimethylamino", "molecule": "CN(C)CNS(=O)(=O)CN(C)C", "product": "[CH2]N(C)C + CN(C)CS([NH])(=O)=O", "bond_dissociation_enthalpy_ev": 3.716}
{"substituent": "hydroxymethyl", "molecule": "CN(C)CNS(=O)(=O)CCO", "product": "[CH2]N(C)C + [NH]S(=O)(=O)CCO", "bond_dissociation_enthalpy_ev": 3.719}
{"substituent": "acetamido", "molecule": "CC(=O)NCS(=O)(=O)NCN(C)C", "product": "CC(=O)NCS([NH])(=O)=O + [CH2]N(C)C", "bond_dissociation_enthalpy_ev": 3.732}
{"substituent": "methoxycarbonyl", "molecule": "COC(=O)CS(=O)(=O)NCN(C)C", "product": "COC(=O)CS([NH])(=O)=O + [CH2]N(C)C", "bond_dissociation_enthalpy_ev": 3.746}
{"substituent": "acetyl", "molecule": "CC(=O)CS(=O)(=O)NCN(C)C", "product": "CC(=O)CS([NH])(=O)=O + [CH2]N(C)C", "bond_dissociation_enthalpy_ev": 3.750}
{"substituent": "methylthio", "molecule": "CSCS(=O)(=O)NCN(C)C", "product": "CSCS([NH])(=O)=O + [CH2]N(C)C", "bond_dissociation_enthalpy_ev": 3.752}
{"substituent": "mercapto", "molecule": "CN(C)CNS(=O)(=O)CS", "product": "[CH2]N(C)C + [NH]S(=O)(=O)CS", "bond_dissociation_enthalpy_ev": 3.757}
{"substituent": "carboxy", "molecule": "CN(C)CNS(=O)(=O)CC(=O)O", "product": "[CH2]N(C)C + [NH]S(=O)(=O)CC(=O)O", "bond_dissociation_enthalpy_ev": 3.760}
{"substituent": "chloro", "molecule": "CN(C)CNS(=O)(=O)CCl", "product": "[CH2]N(C)C + [NH]S(=O)(=O)CCl", "bond_dissociation_enthalpy_ev": 3.772}
{"substituent": "trifluoromethyl", "molecule": "CN(C)CNS(=O)(=O)CC(F)(F)F", "product": "[CH2]N(C)C + [NH]S(=O)(=O)CC(F)(F)F", "bond_dissociation_enthalpy_ev": 3.774}
{"substituent": "carbamoyl", "molecule": "CN(C)CNS(=O)(=O)CC(N)=O", "product": "[CH2]N(C)C + [NH]S(=O)(=O)CC(N)=O", "bond_dissociation_enthalpy_ev": 3.785}
{"substituent": "hydroxy", "molecule": "CN(C)CNS(=O)(=O)CO", "product": "[CH2]N(C)C + [NH]S(=O)(=O)CO", "bond_dissociation_enthalpy_ev": 3.796}
{"substituent": "acetoxy", "molecule": "CC(=O)OCS(=O)(=O)NCN(C)C", "product": "CC(=O)OCS([NH])(=O)=O + [CH2]N(C)C", "bond_dissociation_enthalpy_ev": 3.798}
{"substituent": "fluoro", "molecule": "CN(C)CNS(=O)(=O)CF", "product": "[CH2]N(C)C + [NH]S(=O)(=O)CF", "bond_dissociation_enthalpy_ev": 3.811}
{"substituent": "cyano", "molecule": "CN(C)CNS(=O)(=O)CC#N", "product": "[CH2]N(C)C + N#CCS([NH])(=O)=O", "bond_dissociation_enthalpy_ev": 3.827}
{"substituent": "methylsulfonyl", "molecule": "CN(C)CNS(=O)(=O)CS(C)(=O)=O", "product": "[CH2]N(C)C + CS(=O)(=O)CS([NH])(=O)=O", "bond_dissociation_enthalpy_ev": 3.908}
{"substituent": "nitro", "molecule": "CN(C)CNS(=O)(=O)C[N+](=O)[O-]", "product": "[CH2]N(C)C + [NH]S(=O)(=O)C[N+](=O)[O-]", "bond_dissociation_enthalpy_ev": 3.916}

{"substituent": "dimethylamino", "molecule": "CN(C)c1cc(Cc2ccccc2)ccn1", "product": "CN(C)c1[c]c(Cc2ccccc2)ccn1 + [H]", "bond_dissociation_enthalpy_ev": 4.829}
{"substituent": "tert-butyl", "molecule": "CC(C)(C)c1cc(Cc2ccccc2)ccn1", "product": "CC(C)(C)c1[c]c(Cc2ccccc2)ccn1 + [H]", "bond_dissociation_enthalpy_ev": 4.849}
{"substituent": "methyl", "molecule": "Cc1cc(Cc2ccccc2)ccn1", "product": "Cc1[c]c(Cc2ccccc2)ccn1 + [H]", "bond_dissociation_enthalpy_ev": 4.878}
{"substituent": "ethyl", "molecule": "CCc1cc(Cc2ccccc2)ccn1", "product": "CCc1[c]c(Cc2ccccc2)ccn1 + [H]", "bond_dissociation_enthalpy_ev": 4.887}
{"substituent": "vinyl", "molecule": "C=Cc1cc(Cc2ccccc2)ccn1", "product": "C=Cc1[c]c(Cc2ccccc2)ccn1 + [H]", "bond_dissociation_enthalpy_ev": 4.890}
{"substituent": "isopropyl", "molecule": "CC(C)c1cc(Cc2ccccc2)ccn1", "product": "CC(C)c1[c]c(Cc2ccccc2)ccn1 + [H]", "bond_dissociation_enthalpy_ev": 4.891}
{"substituent": "aminomethyl", "molecule": "NCc1cc(Cc2ccccc2)ccn1", "product": "NCc1[c]c(Cc2ccccc2)ccn1 + [H]", "bond_dissociation_enthalpy_ev": 4.894}
{"substituent": "cyclopropyl", "molecule": "c1ccc(Cc2ccnc(C3CC3)c2)cc1", "product": "[c]1c(Cc2ccccc2)ccnc1C1CC1 + [H]", "bond_dissociation_enthalpy_ev": 4.898}
{"substituent": "H", "molecule": "c1ccc(Cc2ccncc2)cc1", "product": "[c]1cnccc1Cc1ccccc1 + [H]", "bond_dissociation_enthalpy_ev": 4.900}
{"substituent": "amino", "molecule": "Nc1cc(Cc2ccccc2)ccn1", "product": "Nc1[c]c(Cc2ccccc2)ccn1 + [H]", "bond_dissociation_enthalpy_ev": 4.906}
{"substituent": "hydroxymethyl", "molecule": "OCc1cc(Cc2ccccc2)ccn1", "product": "OCc1[c]c(Cc2ccccc2)ccn1 + [H]", "bond_dissociation_enthalpy_ev": 4.912}
{"substituent": "mercapto", "molecule": "Sc1cc(Cc2ccccc2)ccn1", "product": "Sc1[c]c(Cc2ccccc2)ccn1 + [H]", "bond_dissociation_enthalpy_ev": 4.920}
{"substituent": "methylthio", "molecule": "CSc1cc(Cc2ccccc2)ccn1", "product": "CSc1[c]c(Cc2ccccc2)ccn1 + [H]", "bond_dissociation_enthalpy_ev": 4.922}
{"substituent": "acetoxy", "molecule": "CC(=O)Oc1cc(Cc2ccccc2)ccn1", "product": "CC(=O)Oc1[c]c(Cc2ccccc2)ccn1 + [H]", "bond_dissociation_enthalpy_ev": 4.929}
{"substituent": "ethynyl", "molecule": "C#Cc1cc(Cc2ccccc2)ccn1", "product": "C#Cc1[c]c(Cc2ccccc2)ccn1 + [H]", "bond_dissociation_enthalpy_ev": 4.932}
{"substituent": "acetamido", "molecule": "CC(=O)Nc1cc(Cc2ccccc2)ccn1", "product": "CC(=O)Nc1[c]c(Cc2ccccc2)ccn1 + [H]", "bond_dissociation_enthalpy_ev": 4.944}
{"substituent": "bromo", "molecule": "Brc1cc(Cc2ccccc2)ccn1", "product": "Brc1[c]c(Cc2ccccc2)ccn1 + [H]", "bond_dissociation_enthalpy_ev": 4.955}
{"substituent": "trifluoromethyl", "molecule": "FC(F)(F)c1cc(Cc2ccccc2)ccn1", "product": "FC(F)(F)c1[c]c(Cc2ccccc2)ccn1 + [H]", "bond_dissociation_enthalpy_ev": 4.958}
{"substituent": "cyano", "molecule": "N#Cc1cc(Cc2ccccc2)ccn1", "product": "N#Cc1[c]c(Cc2ccccc2)ccn1 + [H]", "bond_dissociation_enthalpy_ev": 4.960}
{"substituent": "chloro", "molecule": "Clc1cc(Cc2ccccc2)ccn1", "product": "Clc1[c]c(Cc2ccccc2)ccn1 + [H]", "bond_dissociation_enthalpy_ev": 4.963}
{"substituent": "methoxycarbonyl", "molecule": "COC(=O)c1cc(Cc2ccccc2)ccn1", "product": "COC(=O)c1[c]c(Cc2ccccc2)ccn1 + [H]", "bond_dissociation_enthalpy_ev": 4.970}
{"substituent": "methoxy", "molecule": "COc1cc(Cc2ccccc2)ccn1", "product": "COc1[c]c(Cc2ccccc2)ccn1 + [H]", "bond_dissociation_enthalpy_ev": 4.970}
{"substituent": "acetyl", "molecule": "CC(=O)c1cc(Cc2ccccc2)ccn1", "product": "CC(=O)c1[c]c(Cc2ccccc2)ccn1 + [H]", "bond_dissociation_enthalpy_ev": 4.976}
{"substituent": "hydroxy", "molecule": "Oc1cc(Cc2ccccc2)ccn1", "product": "Oc1[c]c(Cc2ccccc2)ccn1 + [H]", "bond_dissociation_enthalpy_ev": 4.977}
{"substituent": "fluoro", "molecule": "Fc1cc(Cc2ccccc2)ccn1", "product": "Fc1[c]c(Cc2ccccc2)ccn1 + [H]", "bond_dissociation_enthalpy_ev": 4.985}
{"substituent": "nitro", "molecule": "O=[N+]([O-])c1cc(Cc2ccccc2)ccn1", "product": "O=[N+]([O-])c1[c]c(Cc2ccccc2)ccn1 + [H]", "bond_dissociation_enthalpy_ev": 4.986}
{"substituent": "formyl", "molecule": "O=Cc1cc(Cc2ccccc2)ccn1", "product": "O=Cc1[c]c(Cc2ccccc2)ccn1 + [H]", "bond_dissociation_enthalpy_ev": 4.988}
{"substituent": "carbamoyl", "molecule": "NC(=O)c1cc(Cc2ccccc2)ccn1", "product": "NC(=O)c1[c]c(Cc2ccccc2)ccn1 + [H]", "bond_dissociation_enthalpy_ev": 5.003}
{"substituent": "methylsulfonyl", "molecule": "CS(=O)(=O)c1cc(Cc2ccccc2)ccn1", "product": "CS(=O)(=O)c1[c]c(Cc2ccccc2)ccn1 + [H]", "bond_dissociation_enthalpy_ev": 5.005}
{"substituent": "carboxy", "molecule": "O=C(O)c1cc(Cc2ccccc2)ccn1", "product": "O=C(O)c1[c]c(Cc2ccccc2)ccn1 + [H]", "bond_dissociation_enthalpy_ev": 5.018}

{"substituent": "phenoxy", "molecule": "O=C(NOc1ccccc1)Nc1ccc(F)cc1", "product": "O=C([N]Oc1ccccc1)Nc1ccc(F)cc1 + [H]", "bond_dissociation_enthalpy_ev": 3.763}
{"substituent": "vinyl", "molecule": "C=CNC(=O)Nc1ccc(F)cc1", "product": "C=C[N]C(=O)Nc1ccc(F)cc1 + [H]", "bond_dissociation_enthalpy_ev": 3.817}
{"substituent": "propargyl", "molecule": "C#CCNC(=O)Nc1ccc(F)cc1", "product": "C#CC[N]C(=O)Nc1ccc(F)cc1 + [H]", "bond_dissociation_enthalpy_ev": 4.354}
{"substituent": "cyanomethyl", "molecule": "N#CCNC(=O)Nc1ccc(F)cc1", "product": "N#CC[N]C(=O)Nc1ccc(F)cc1 + [H]", "bond_dissociation_enthalpy_ev": 4.363}
{"substituent": "benzyl", "molecule": "O=C(NCc1ccccc1)Nc1ccc(F)cc1", "product": "O=C([N]Cc1ccccc1)Nc1ccc(F)cc1 + [H]", "bond_dissociation_enthalpy_ev": 4.365}
{"substituent": "allyl", "molecule": "C=CCNC(=O)Nc1ccc(F)cc1", "product": "C=CC[N]C(=O)Nc1ccc(F)cc1 + [H]", "bond_dissociation_enthalpy_ev": 4.379}
{"substituent": "chloromethyl", "molecule": "O=C(NCCl)Nc1ccc(F)cc1", "product": "O=C([N]CCl)Nc1ccc(F)cc1 + [H]", "bond_dissociation_enthalpy_ev": 4.475}
{"substituent": "H", "molecule": "NC(=O)Nc1ccc(F)cc1", "product": "[NH]C(=O)Nc1ccc(F)cc1 + [H]", "bond_dissociation_enthalpy_ev": 4.604}
{"substituent": "trimethylsilyl", "molecule": "C[Si](C)(C)NC(=O)Nc1ccc(F)cc1", "product": "C[Si](C)(C)[N]C(=O)Nc1ccc(F)cc1 + [H]", "bond_dissociation_enthalpy_ev": 4.715}